A distorted molecule: computed positions (Å) and forces (eV/Å, ±0.009); atoms in the order of the SMILES, hydrogens last

# CSC

Energy above the relaxed shape: 2.401 eV

atom,x (Å),y (Å),z (Å),Fx (eV/Å),Fy (eV/Å),Fz (eV/Å)
C1,-0.739,1.184,0.197,1.937,-0.086,-7.396
S2,0.725,0.472,0.615,3.688,2.102,1.800
C3,0.571,-1.057,-0.076,6.100,-1.744,-0.240
H4,-0.759,1.114,-1.115,-0.404,0.109,3.438
H5,-1.443,0.591,0.532,-4.344,-1.858,1.732
H6,-0.684,2.188,0.299,-0.552,2.959,1.132
H7,0.062,-1.589,0.623,-2.548,-2.393,0.587
H8,0.601,-1.116,-1.153,-1.031,-0.294,-0.167
H9,1.729,-1.534,0.213,-2.847,1.205,-0.887